Computed conformers of C=C(NN)[C@]12CCCCS[C@H]1CCC[C@H]2Oc1ccccc1 (isolated molecules, atoms numbered as in the SMILES, hydrogens last, ±0.1 kcal/mol)

| conformer | shape | relative energy (kcal/mol) |
| --- | --- | --- |
| 1 | C1-C2-N3-N4 12°; C2-N3-N4-H26 -75°; C1-C2-C5-C6 -30°; C14-C15-O16-C17 -120°; C15-O16-C17-C18 159°; C2 on C5 equatorial; C6 on C5 axial; S10 on C11 equatorial; O16 on C15 equatorial | 0.00 |
| 2 | C1-C2-N3-N4 10°; C2-N3-N4-H26 -77°; C1-C2-C5-C6 -35°; C14-C15-O16-C17 -98°; C15-O16-C17-C18 -161°; C2 on C5 equatorial; C6 on C5 axial; S10 on C11 equatorial; O16 on C15 equatorial | 0.72 |
| 3 | C1-C2-N3-N4 -17°; C2-N3-N4-H26 -37°; C1-C2-C5-C6 142°; C14-C15-O16-C17 -118°; C15-O16-C17-C18 -30°; C2 on C5 equatorial; C6 on C5 axial; S10 on C11 equatorial; O16 on C15 equatorial | 0.73 |
| 4 | C1-C2-N3-N4 10°; C2-N3-N4-H26 84°; C1-C2-C5-C6 140°; C14-C15-O16-C17 -79°; C15-O16-C17-C18 174°; C2 on C5 equatorial; C6 on C5 axial; S10 on C11 equatorial; O16 on C15 equatorial | 1.03 |